Calculated reaction energies (isolated molecules, 298.15 K, from a machine-learned potential, ±0.8 kcal/mol):

{"reaction": "Nc1ccc2c(N)c[nH]c2c1 + O[N+](=O)[O-] → Nc1cc([N+](=O)[O-])c2c(N)c[nH]c2c1 + O", "type": "nitration of the aromatic ring with nitric acid", "delta_h_kcal_per_mol": -30.8}